Calculated conformers (gas phase, atoms numbered as in the SMILES, hydrogens last, ±0.4 kJ/mol)

**CP(C)c1ccc(CN)c2c1C[C@](S)(N(N)B(O)O)C[C@H](Cl)C2**

conformer: shape | relative energy (kJ/mol)
1: C1-P2-C4-C5 55°; C6-C7-C8-N9 109°; C7-C8-N9-H34 -175°; C12-C13-S14-H38 -56°; C12-C13-N15-N16 -173° | 0.00
2: C1-P2-C4-C5 101°; C6-C7-C8-N9 61°; C7-C8-N9-H34 -178°; C12-C13-S14-H38 -171°; C12-C13-N15-N16 -90° | 19.33
3: C1-P2-C4-C5 -31°; C6-C7-C8-N9 92°; C7-C8-N9-H34 56°; C12-C13-S14-H38 -58°; C12-C13-N15-N16 -152° | 21.75
4: C1-P2-C4-C5 45°; C6-C7-C8-N9 -110°; C7-C8-N9-H34 178°; C12-C13-S14-H38 -53°; C12-C13-N15-N16 -141° | 31.29
5: C1-P2-C4-C5 -41°; C6-C7-C8-N9 108°; C7-C8-N9-H34 -60°; C12-C13-S14-H38 32°; C12-C13-N15-N16 163° | 36.20

**CP(C)c1ccc(CN)c2c1C[C@](S)(N(N)B(O)O)C[C@@H](Cl)C2**

1: C1-P2-C4-C5 -46°; C6-C7-C8-N9 110°; C7-C8-N9-H34 -177°; C12-C13-S14-H38 -58°; C12-C13-N15-N16 51° | 0.00
2: C1-P2-C4-C5 4°; C6-C7-C8-N9 -111°; C7-C8-N9-H34 61°; C12-C13-S14-H38 -62°; C12-C13-N15-N16 -30° | 7.35
3: C1-P2-C4-C5 -49°; C6-C7-C8-N9 -1°; C7-C8-N9-H34 59°; C12-C13-S14-H38 52°; C12-C13-N15-N16 -80° | 9.95
4: C1-P2-C4-C5 3°; C6-C7-C8-N9 6°; C7-C8-N9-H34 72°; C12-C13-S14-H38 176°; C12-C13-N15-N16 -170° | 14.43
5: C1-P2-C4-C5 -105°; C6-C7-C8-N9 3°; C7-C8-N9-H34 72°; C12-C13-S14-H38 -47°; C12-C13-N15-N16 177°; hydrogen bond N16-H···O19 2.15 Å | 28.16

**CP(C)c1ccc(CO[C@H]2COC[C@H]3CCCC[C@H]32)cc1**

1: C1-P2-C4-C5 130°; C6-C7-C8-O9 -129°; C7-C8-O9-C10 66°; C8-O9-C10-C11 77° | 0.00
2: C1-P2-C4-C5 -46°; C6-C7-C8-O9 -122°; C7-C8-O9-C10 69°; C8-O9-C10-C11 79° | 0.76
3: C1-P2-C4-C5 -50°; C6-C7-C8-O9 -139°; C7-C8-O9-C10 -175°; C8-O9-C10-C11 81° | 3.26
4: C1-P2-C4-C5 4°; C6-C7-C8-O9 -19°; C7-C8-O9-C10 -178°; C8-O9-C10-C11 80° | 3.36
5: C1-P2-C4-C5 -132°; C6-C7-C8-O9 -50°; C7-C8-O9-C10 -66°; C8-O9-C10-C11 164° | 4.77